Computed bond strengths (gas phase, 298.15 K, ±0.5 kcal/mol)

**CCCC(=O)N(C)COc1ccccc1**

{"bond": "C-O", "radicals_formed": "[CH2]N(C)C(=O)CCC + [O]c1ccccc1 (phenoxy radical)", "bond_dissociation_enthalpy_kcal_per_mol": 63.9}
{"bond": "C-C", "radicals_formed": "[CH2]C (ethyl radical) + [CH2]C(=O)N(C)COc1ccccc1", "bond_dissociation_enthalpy_kcal_per_mol": 86.0}
{"bond": "C-C", "radicals_formed": "[CH2]CC + CN([C]=O)COc1ccccc1", "bond_dissociation_enthalpy_kcal_per_mol": 86.6}
{"bond": "C-C", "radicals_formed": "[CH3] (methyl radical) + [CH2]CC(=O)N(C)COc1ccccc1", "bond_dissociation_enthalpy_kcal_per_mol": 89.8}
{"bond": "C-N", "radicals_formed": "CCCC(=O)[N]COc1ccccc1 + [CH3] (methyl radical)", "bond_dissociation_enthalpy_kcal_per_mol": 91.1}
{"bond": "C-N", "radicals_formed": "CCCC(=O)[N]C + [CH2]Oc1ccccc1", "bond_dissociation_enthalpy_kcal_per_mol": 91.5}
{"bond": "C-N", "radicals_formed": "CCC[C]=O + C[N]COc1ccccc1", "bond_dissociation_enthalpy_kcal_per_mol": 92.8}
{"bond": "C-H", "radicals_formed": "[CH2]N(COc1ccccc1)C(=O)CCC + [H] (hydrogen atom)", "bond_dissociation_enthalpy_kcal_per_mol": 93.7}
{"bond": "C-H", "radicals_formed": "CC[CH]C(=O)N(C)COc1ccccc1 + [H] (hydrogen atom)", "bond_dissociation_enthalpy_kcal_per_mol": 94.5}
{"bond": "C-H", "radicals_formed": "CCCC(=O)N(C)[CH]Oc1ccccc1 + [H] (hydrogen atom)", "bond_dissociation_enthalpy_kcal_per_mol": 96.1}
{"bond": "C-H", "radicals_formed": "C[CH]CC(=O)N(C)COc1ccccc1 + [H] (hydrogen atom)", "bond_dissociation_enthalpy_kcal_per_mol": 99.0}
{"bond": "C-H", "radicals_formed": "[CH2]CCC(=O)N(C)COc1ccccc1 + [H] (hydrogen atom)", "bond_dissociation_enthalpy_kcal_per_mol": 101.8}
{"bond": "C-O", "radicals_formed": "CCCC(=O)N(C)C[O] + [c]1ccccc1 (phenyl radical)", "bond_dissociation_enthalpy_kcal_per_mol": 102.2}
{"bond": "C-H", "radicals_formed": "CCCC(=O)N(C)COc1c[c]ccc1 + [H] (hydrogen atom)", "bond_dissociation_enthalpy_kcal_per_mol": 112.5}
{"bond": "C-H", "radicals_formed": "CCCC(=O)N(C)COc1[c]cccc1 + [H] (hydrogen atom)", "bond_dissociation_enthalpy_kcal_per_mol": 113.4}
{"bond": "C-H", "radicals_formed": "CCCC(=O)N(C)COc1cc[c]cc1 + [H] (hydrogen atom)", "bond_dissociation_enthalpy_kcal_per_mol": 113.5}

**CCCC(=O)N(C)CS**

{"bond": "C-S", "radicals_formed": "[CH2]N(C)C(=O)CCC + [SH] (sulfanyl radical)", "bond_dissociation_enthalpy_kcal_per_mol": 69.6}
{"bond": "C-N", "radicals_formed": "CCCC(=O)[N]C + [CH2]S", "bond_dissociation_enthalpy_kcal_per_mol": 85.1}
{"bond": "C-C", "radicals_formed": "[CH2]C (ethyl radical) + [CH2]C(=O)N(C)CS", "bond_dissociation_enthalpy_kcal_per_mol": 85.9}
{"bond": "C-C", "radicals_formed": "[CH2]CC + CN([C]=O)CS", "bond_dissociation_enthalpy_kcal_per_mol": 86.8}
{"bond": "S-H", "radicals_formed": "CCCC(=O)N(C)C[S] + [H] (hydrogen atom)", "bond_dissociation_enthalpy_kcal_per_mol": 88.5}
{"bond": "C-N", "radicals_formed": "CCCC(=O)[N]CS + [CH3] (methyl radical)", "bond_dissociation_enthalpy_kcal_per_mol": 89.5}
{"bond": "C-C", "radicals_formed": "[CH3] (methyl radical) + [CH2]CC(=O)N(C)CS", "bond_dissociation_enthalpy_kcal_per_mol": 89.8}
{"bond": "C-N", "radicals_formed": "CCC[C]=O + C[N]CS", "bond_dissociation_enthalpy_kcal_per_mol": 91.6}
{"bond": "C-H", "radicals_formed": "CCCC(=O)N(C)[CH]S + [H] (hydrogen atom)", "bond_dissociation_enthalpy_kcal_per_mol": 92.8}
{"bond": "C-H", "radicals_formed": "[CH2]N(CS)C(=O)CCC + [H] (hydrogen atom)", "bond_dissociation_enthalpy_kcal_per_mol": 93.2}
{"bond": "C-H", "radicals_formed": "CC[CH]C(=O)N(C)CS + [H] (hydrogen atom)", "bond_dissociation_enthalpy_kcal_per_mol": 94.5}
{"bond": "C-H", "radicals_formed": "C[CH]CC(=O)N(C)CS + [H] (hydrogen atom)", "bond_dissociation_enthalpy_kcal_per_mol": 98.9}
{"bond": "C-H", "radicals_formed": "[CH2]CCC(=O)N(C)CS + [H] (hydrogen atom)", "bond_dissociation_enthalpy_kcal_per_mol": 101.4}

**CCCC(=O)N(C)CS(C)(=O)=O**

{"bond": "C-S", "radicals_formed": "[CH2]N(C)C(=O)CCC + C[S](=O)=O", "bond_dissociation_enthalpy_kcal_per_mol": 66.4}
{"bond": "C-S", "radicals_formed": "CCCC(=O)N(C)C[S](=O)=O + [CH3] (methyl radical)", "bond_dissociation_enthalpy_kcal_per_mol": 70.9}
{"bond": "C-C", "radicals_formed": "[CH2]C (ethyl radical) + [CH2]C(=O)N(C)CS(C)(=O)=O", "bond_dissociation_enthalpy_kcal_per_mol": 85.9}
{"bond": "C-C", "radicals_formed": "[CH2]CC + CN([C]=O)CS(C)(=O)=O", "bond_dissociation_enthalpy_kcal_per_mol": 87.7}
{"bond": "C-C", "radicals_formed": "[CH3] (methyl radical) + [CH2]CC(=O)N(C)CS(C)(=O)=O", "bond_dissociation_enthalpy_kcal_per_mol": 89.9}
{"bond": "C-N", "radicals_formed": "CCCC(=O)[N]CS(C)(=O)=O + [CH3] (methyl radical)", "bond_dissociation_enthalpy_kcal_per_mol": 90.8}
{"bond": "C-N", "radicals_formed": "CCC[C]=O + C[N]CS(C)(=O)=O", "bond_dissociation_enthalpy_kcal_per_mol": 92.0}
{"bond": "C-N", "radicals_formed": "CCCC(=O)[N]C + [CH2]S(C)(=O)=O", "bond_dissociation_enthalpy_kcal_per_mol": 93.8}
{"bond": "C-H", "radicals_formed": "CC[CH]C(=O)N(C)CS(C)(=O)=O + [H] (hydrogen atom)", "bond_dissociation_enthalpy_kcal_per_mol": 94.3}
{"bond": "C-H", "radicals_formed": "[CH2]N(CS(C)(=O)=O)C(=O)CCC + [H] (hydrogen atom)", "bond_dissociation_enthalpy_kcal_per_mol": 94.3}
{"bond": "C-H", "radicals_formed": "CCCC(=O)N(C)[CH]S(C)(=O)=O + [H] (hydrogen atom)", "bond_dissociation_enthalpy_kcal_per_mol": 97.4}
{"bond": "C-H", "radicals_formed": "C[CH]CC(=O)N(C)CS(C)(=O)=O + [H] (hydrogen atom)", "bond_dissociation_enthalpy_kcal_per_mol": 99.1}
{"bond": "C-H", "radicals_formed": "[CH2]CCC(=O)N(C)CS(C)(=O)=O + [H] (hydrogen atom)", "bond_dissociation_enthalpy_kcal_per_mol": 101.6}
{"bond": "C-H", "radicals_formed": "[CH2]S(=O)(=O)CN(C)C(=O)CCC + [H] (hydrogen atom)", "bond_dissociation_enthalpy_kcal_per_mol": 104.2}

**CCCC(=O)N(C)Cc1ccccc1**

{"bond": "C-N", "radicals_formed": "CCCC(=O)[N]C + [CH2]c1ccccc1 (benzyl radical)", "bond_dissociation_enthalpy_kcal_per_mol": 77.9}
{"bond": "C-H", "radicals_formed": "CCCC(=O)N(C)[CH]c1ccccc1 + [H] (hydrogen atom)", "bond_dissociation_enthalpy_kcal_per_mol": 85.3}
{"bond": "C-C", "radicals_formed": "[CH2]CC + CN([C]=O)Cc1ccccc1", "bond_dissociation_enthalpy_kcal_per_mol": 85.4}
{"bond": "C-C", "radicals_formed": "[CH2]C (ethyl radical) + [CH2]C(=O)N(C)Cc1ccccc1", "bond_dissociation_enthalpy_kcal_per_mol": 86.0}
{"bond": "C-N", "radicals_formed": "CCCC(=O)[N]Cc1ccccc1 + [CH3] (methyl radical)", "bond_dissociation_enthalpy_kcal_per_mol": 88.8}
{"bond": "C-C", "radicals_formed": "[CH3] (methyl radical) + [CH2]CC(=O)N(C)Cc1ccccc1", "bond_dissociation_enthalpy_kcal_per_mol": 89.6}
{"bond": "C-N", "radicals_formed": "CCC[C]=O + C[N]Cc1ccccc1", "bond_dissociation_enthalpy_kcal_per_mol": 91.3}
{"bond": "C-H", "radicals_formed": "[CH2]N(Cc1ccccc1)C(=O)CCC + [H] (hydrogen atom)", "bond_dissociation_enthalpy_kcal_per_mol": 92.4}
{"bond": "C-H", "radicals_formed": "CC[CH]C(=O)N(C)Cc1ccccc1 + [H] (hydrogen atom)", "bond_dissociation_enthalpy_kcal_per_mol": 94.6}
{"bond": "C-C", "radicals_formed": "[CH2]N(C)C(=O)CCC + [c]1ccccc1 (phenyl radical)", "bond_dissociation_enthalpy_kcal_per_mol": 96.4}
{"bond": "C-H", "radicals_formed": "C[CH]CC(=O)N(C)Cc1ccccc1 + [H] (hydrogen atom)", "bond_dissociation_enthalpy_kcal_per_mol": 98.6}
{"bond": "C-H", "radicals_formed": "[CH2]CCC(=O)N(C)Cc1ccccc1 + [H] (hydrogen atom)", "bond_dissociation_enthalpy_kcal_per_mol": 101.3}
{"bond": "C-H", "radicals_formed": "CCCC(=O)N(C)Cc1[c]cccc1 + [H] (hydrogen atom)", "bond_dissociation_enthalpy_kcal_per_mol": 112.4}
{"bond": "C-H", "radicals_formed": "CCCC(=O)N(C)Cc1c[c]ccc1 + [H] (hydrogen atom)", "bond_dissociation_enthalpy_kcal_per_mol": 112.5}
{"bond": "C-H", "radicals_formed": "CCCC(=O)N(C)Cc1cc[c]cc1 + [H] (hydrogen atom)", "bond_dissociation_enthalpy_kcal_per_mol": 112.7}

**CCCN(C)C(=O)CBr**

{"bond": "C-Br", "radicals_formed": "[CH2]C(=O)N(C)CCC + [Br] (bromine atom)", "bond_dissociation_enthalpy_kcal_per_mol": 65.7}
{"bond": "C-C", "radicals_formed": "[CH2]C (ethyl radical) + [CH2]N(C)C(=O)CBr", "bond_dissociation_enthalpy_kcal_per_mol": 81.9}
{"bond": "C-C", "radicals_formed": "CCCN(C)[C]=O + [CH2]Br", "bond_dissociation_enthalpy_kcal_per_mol": 83.0}
{"bond": "C-N", "radicals_formed": "CCC[N]C(=O)CBr + [CH3] (methyl radical)", "bond_dissociation_enthalpy_kcal_per_mol": 89.4}
{"bond": "C-N", "radicals_formed": "[CH2]CC + C[N]C(=O)CBr", "bond_dissociation_enthalpy_kcal_per_mol": 90.3}
{"bond": "C-N", "radicals_formed": "CCC[N]C + O=[C]CBr", "bond_dissociation_enthalpy_kcal_per_mol": 90.3}
{"bond": "C-C", "radicals_formed": "[CH3] (methyl radical) + [CH2]CN(C)C(=O)CBr", "bond_dissociation_enthalpy_kcal_per_mol": 90.7}
{"bond": "C-H", "radicals_formed": "[CH2]N(CCC)C(=O)CBr + [H] (hydrogen atom)", "bond_dissociation_enthalpy_kcal_per_mol": 92.3}
{"bond": "C-H", "radicals_formed": "CC[CH]N(C)C(=O)CBr + [H] (hydrogen atom)", "bond_dissociation_enthalpy_kcal_per_mol": 93.7}
{"bond": "C-H", "radicals_formed": "CCCN(C)C(=O)[CH]Br + [H] (hydrogen atom)", "bond_dissociation_enthalpy_kcal_per_mol": 95.5}
{"bond": "C-H", "radicals_formed": "C[CH]CN(C)C(=O)CBr + [H] (hydrogen atom)", "bond_dissociation_enthalpy_kcal_per_mol": 98.7}
{"bond": "C-H", "radicals_formed": "[CH2]CCN(C)C(=O)CBr + [H] (hydrogen atom)", "bond_dissociation_enthalpy_kcal_per_mol": 101.9}

**CCCN(C)C(=O)CC**

{"bond": "C-C", "radicals_formed": "[CH2]C (ethyl radical) + [CH2]N(C)C(=O)CC", "bond_dissociation_enthalpy_kcal_per_mol": 80.7}
{"bond": "C-C", "radicals_formed": "CCCN(C)[C]=O + [CH2]C (ethyl radical)", "bond_dissociation_enthalpy_kcal_per_mol": 84.7}
{"bond": "C-C", "radicals_formed": "[CH2]C(=O)N(C)CCC + [CH3] (methyl radical)", "bond_dissociation_enthalpy_kcal_per_mol": 86.8}
{"bond": "C-N", "radicals_formed": "CCC[N]C(=O)CC + [CH3] (methyl radical)", "bond_dissociation_enthalpy_kcal_per_mol": 87.8}
{"bond": "C-N", "radicals_formed": "[CH2]CC + CCC(=O)[N]C", "bond_dissociation_enthalpy_kcal_per_mol": 89.5}
{"bond": "C-N", "radicals_formed": "CCC[N]C + CC[C]=O", "bond_dissociation_enthalpy_kcal_per_mol": 89.9}
{"bond": "C-C", "radicals_formed": "[CH3] (methyl radical) + [CH2]CN(C)C(=O)CC", "bond_dissociation_enthalpy_kcal_per_mol": 90.4}
{"bond": "C-H", "radicals_formed": "[CH2]N(CCC)C(=O)CC + [H] (hydrogen atom)", "bond_dissociation_enthalpy_kcal_per_mol": 91.4}
{"bond": "C-H", "radicals_formed": "CC[CH]N(C)C(=O)CC + [H] (hydrogen atom)", "bond_dissociation_enthalpy_kcal_per_mol": 92.8}
{"bond": "C-H", "radicals_formed": "C[CH]C(=O)N(C)CCC + [H] (hydrogen atom)", "bond_dissociation_enthalpy_kcal_per_mol": 94.2}
{"bond": "C-H", "radicals_formed": "C[CH]CN(C)C(=O)CC + [H] (hydrogen atom)", "bond_dissociation_enthalpy_kcal_per_mol": 98.7}
{"bond": "C-H", "radicals_formed": "[CH2]CCN(C)C(=O)CC + [H] (hydrogen atom)", "bond_dissociation_enthalpy_kcal_per_mol": 101.2}
{"bond": "C-H", "radicals_formed": "[CH2]CC(=O)N(C)CCC + [H] (hydrogen atom)", "bond_dissociation_enthalpy_kcal_per_mol": 101.7}

**CCCN(C)C(=O)CC#N**

{"bond": "C-C", "radicals_formed": "CCCN(C)[C]=O + [CH2]C#N", "bond_dissociation_enthalpy_kcal_per_mol": 76.8}
{"bond": "C-C", "radicals_formed": "[CH2]C (ethyl radical) + [CH2]N(C)C(=O)CC#N", "bond_dissociation_enthalpy_kcal_per_mol": 82.7}
{"bond": "C-N", "radicals_formed": "CCC[N]C(=O)CC#N + [CH3] (methyl radical)", "bond_dissociation_enthalpy_kcal_per_mol": 89.9}
{"bond": "C-C", "radicals_formed": "[CH3] (methyl radical) + [CH2]CN(C)C(=O)CC#N", "bond_dissociation_enthalpy_kcal_per_mol": 90.8}
{"bond": "C-N", "radicals_formed": "[CH2]CC + C[N]C(=O)CC#N", "bond_dissociation_enthalpy_kcal_per_mol": 91.3}
{"bond": "C-H", "radicals_formed": "CCCN(C)C(=O)[CH]C#N + [H] (hydrogen atom)", "bond_dissociation_enthalpy_kcal_per_mol": 92.2}
{"bond": "C-H", "radicals_formed": "[CH2]N(CCC)C(=O)CC#N + [H] (hydrogen atom)", "bond_dissociation_enthalpy_kcal_per_mol": 93.0}
{"bond": "C-N", "radicals_formed": "CCC[N]C + N#CC[C]=O", "bond_dissociation_enthalpy_kcal_per_mol": 93.7}
{"bond": "C-H", "radicals_formed": "CC[CH]N(C)C(=O)CC#N + [H] (hydrogen atom)", "bond_dissociation_enthalpy_kcal_per_mol": 93.9}
{"bond": "C-H", "radicals_formed": "C[CH]CN(C)C(=O)CC#N + [H] (hydrogen atom)", "bond_dissociation_enthalpy_kcal_per_mol": 98.8}
{"bond": "C-H", "radicals_formed": "[CH2]CCN(C)C(=O)CC#N + [H] (hydrogen atom)", "bond_dissociation_enthalpy_kcal_per_mol": 101.8}
{"bond": "C-C", "radicals_formed": "[CH2]C(=O)N(C)CCC + [C]#N", "bond_dissociation_enthalpy_kcal_per_mol": 116.0}

**CCCN(C)C(=O)CC(=O)O**

{"bond": "C-C", "radicals_formed": "[CH2]C (ethyl radical) + [CH2]N(C)C(=O)CC(=O)O", "bond_dissociation_enthalpy_kcal_per_mol": 82.3}
{"bond": "C-C", "radicals_formed": "CCCN(C)[C]=O + [CH2]C(=O)O", "bond_dissociation_enthalpy_kcal_per_mol": 82.4}
{"bond": "C-C", "radicals_formed": "[CH2]C(=O)N(C)CCC + O=[C]O", "bond_dissociation_enthalpy_kcal_per_mol": 90.7}
{"bond": "C-C", "radicals_formed": "[CH3] (methyl radical) + [CH2]CN(C)C(=O)CC(=O)O", "bond_dissociation_enthalpy_kcal_per_mol": 90.8}
{"bond": "C-N", "radicals_formed": "CCC[N]C(=O)CC(=O)O + [CH3] (methyl radical)", "bond_dissociation_enthalpy_kcal_per_mol": 91.4}
{"bond": "C-N", "radicals_formed": "[CH2]CC + C[N]C(=O)CC(=O)O", "bond_dissociation_enthalpy_kcal_per_mol": 91.8}
{"bond": "C-H", "radicals_formed": "[CH2]N(CCC)C(=O)CC(=O)O + [H] (hydrogen atom)", "bond_dissociation_enthalpy_kcal_per_mol": 93.1}
{"bond": "C-H", "radicals_formed": "CCCN(C)C(=O)[CH]C(=O)O + [H] (hydrogen atom)", "bond_dissociation_enthalpy_kcal_per_mol": 93.3}
{"bond": "C-H", "radicals_formed": "CC[CH]N(C)C(=O)CC(=O)O + [H] (hydrogen atom)", "bond_dissociation_enthalpy_kcal_per_mol": 94.0}
{"bond": "C-N", "radicals_formed": "CCC[N]C + O=[C]CC(=O)O", "bond_dissociation_enthalpy_kcal_per_mol": 94.6}
{"bond": "C-H", "radicals_formed": "C[CH]CN(C)C(=O)CC(=O)O + [H] (hydrogen atom)", "bond_dissociation_enthalpy_kcal_per_mol": 99.0}
{"bond": "C-H", "radicals_formed": "[CH2]CCN(C)C(=O)CC(=O)O + [H] (hydrogen atom)", "bond_dissociation_enthalpy_kcal_per_mol": 101.4}
{"bond": "O-H", "radicals_formed": "CCCN(C)C(=O)CC([O])=O + [H] (hydrogen atom)", "bond_dissociation_enthalpy_kcal_per_mol": 112.3}
{"bond": "C-O", "radicals_formed": "CCCN(C)C(=O)C[C]=O + [OH] (hydroxyl radical)", "bond_dissociation_enthalpy_kcal_per_mol": 112.7}